A distorted molecule: calculated positions (Å) and forces (eV/Å, ±0.009); atoms in the order of the SMILES, hydrogens last

CC(=O)OOC(=O)CCO:

Energy above the relaxed shape: 0.969 eV

atom  x (Å)   y (Å)   z (Å)   Fx (eV/Å)  Fy (eV/Å)  Fz (eV/Å)
C1    -0.359  -0.610  -3.260  -1.006     -0.807     0.877
C2    0.072   -0.500  -1.816  0.435      -0.511     0.666
O3    0.066   -1.349  -0.948  -0.103     0.996      -1.077
O4    0.502   0.782   -1.654  0.232      0.304      1.268
O5    0.924   1.017   -0.247  -2.137     0.049      0.129
C6    -0.237  1.156   0.596   -4.541     -0.829     -3.758
O7    -1.464  1.124   0.165   6.399      0.319      1.854
C8    0.185   1.109   2.015   -2.034     -0.102     -1.811
C9    0.057   -0.309  2.449   -1.395     -0.909     3.175
O10   0.991   -1.166  1.941   0.493      -0.719     -1.437
H11   -1.424  -0.206  -3.258  1.456      -0.573     -0.521
H12   -0.301  -1.688  -3.470  -0.516     0.399      -0.102
H13   0.332   -0.120  -3.934  -0.247     0.476      0.042
H14   -0.559  1.730   2.464   -0.069     0.458      0.934
H15   1.163   1.420   2.082   2.093      0.921      0.573
H16   0.244   -0.323  3.543   -0.066     0.204      -0.423
H17   -0.994  -0.696  2.394   0.699      0.441      -0.534
H18   0.747   -1.336  1.017   0.309      -0.114     0.142